# Heats of reaction (computed, isolated molecules, 298.15 K, from a machine-learned potential, ±0.7 kcal/mol)

reaction: type | reaction enthalpy (kcal/mol)
Fc1ccc(C2=CCC2)cc1 + water, O ⇌ OC1CCC1c1ccc(F)cc1: addition of water to the C=C bond | -10.6
Fc1ccc(C2=CCC2)cc1 + bromine, BrBr ⇌ Fc1ccc(C2(Br)CCC2Br)cc1: addition of bromine to the C=C bond | -28.7
Fc1ccc(C2=CCC2)cc1 + water, O ⇌ OC1(c2ccc(F)cc2)CCC1: addition of water to the C=C bond | -10.7
Fc1ccc(C2=CCC2)cc1 + chlorine, ClCl ⇌ Fc1ccc(C2=CC(Cl)C2)cc1 + hydrogen chloride, Cl: chlorination of a saturated carbon | -31.0
Fc1ccc(C2=CCC2)cc1 + chlorine, ClCl ⇌ Fc1ccc(C2=CCC2)cc1Cl + hydrogen chloride, Cl: chlorination of the aromatic ring | -26.7
Fc1ccc(C2=CCC2)cc1 + hydrogen bromide, Br ⇌ Fc1ccc(C2(Br)CCC2)cc1: addition of hydrogen bromide to the C=C bond | -16.9
Fc1ccc(C2=CCC2)cc1 + hydrogen chloride, Cl ⇌ Fc1ccc(C2CCC2Cl)cc1: addition of hydrogen chloride to the C=C bond | -15.7
Fc1ccc(C2=CCC2)cc1 + hydrogen, [H][H] ⇌ (4-fluorophenyl)cyclobutane, Fc1ccc(C2CCC2)cc1: hydrogenation of the C=C bond | -27.2